Calculated isomers (isolated molecules, 298.15 K, ±0.2 kcal/mol):

C9H15ClO2:

isomer: relative enthalpy (kcal/mol)
- COC(=O)[C@@H]1CCCCC[C@@H]1Cl: 0.9
- COC(=O)[C@@H]1CCCCC[C@H]1Cl: 0.0

C5H12N2O:

- N[C@@H]1CCC[C@H](N)O1: 0.0
- OCCC1NCCN1: 17.8
- CO[C@@H]1C[N@@]1N(C)C: 70.9
- CCN(C=O)CCN: 4.5
- NCC/C=N/CCO: 23.7
- NC[C@@](N)(O)C1CC1: 19.8
- CCO[C@@H]1CNCN1: 22.7
- CN(C)C[C@@H](N)C=O: 25.4
- C[C@@H]1CN(N)CCO1: 35.3
- CC/C(=N\CN)OC: 18.4
- NCN1CCOCC1: 23.7
- CCO[C@@H]1CCNN1: 36.2

C5H12O3Si:

- O[C@H](C[C@@H]1CO1)[C@@H](O)[SiH3]: 1.0
- O[C@@H]([SiH3])[C@@H](O)C[C@H]1CO1: 0.2
- O[C@@H]([SiH3])[C@@H](O)C[C@@H]1CO1: 0.1
- O[C@H](C[C@H]1CO1)[C@@H](O)[SiH3]: 0.0

C8H12O3S:

- C#C[C@@H]1CCC[C@H](S(C)(=O)=O)O1: 1.0
- C#C[C@@H]1CCC[C@@H](S(C)(=O)=O)O1: 0.0

C12H22N2O:

- C=CC[C@@]1(C)C[C@@H]2[C@H](CNCN2C)CO1: 1.0
- C=CC[C@@]1(C)C[C@H]2[C@@H](CNCN2C)CO1: 4.9
- C=CC[C@@]1(C)C[C@@H]2[C@@H](CNCN2C)CO1: 1.9
- C=CC[C@@]1(C)C[C@H]2[C@H](CNCN2C)CO1: 0.0

C10H15N3O2S:

- c1c[nH]c(N[C@@H]2N[C@H]3OCOC[C@@H]3CS2)c1: 2.4
- c1c[nH]c(N[C@@H]2N[C@@H]3OCOC[C@@H]3CS2)c1: 0.0
- c1c[nH]c(N[C@@H]2N[C@@H]3OCOC[C@H]3CS2)c1: 7.4
- c1c[nH]c(N[C@@H]2N[C@H]3OCOC[C@H]3CS2)c1: 1.9

C8H9F3O2:

- O=C(O)[C@@H]1C=CCC[C@H]1C(F)(F)F: 0.0
- O=C(O)[C@@H]1C=CCC[C@@H]1C(F)(F)F: 2.1

C15H18BrN3OS:

- CC(=O)[C@@]12CC[C@@H](/N=C\c3nccnc3Br)C[C@@H]1CSC2: 1.8
- CC(=O)[C@@]12CC[C@@H](/N=C\c3nccnc3Br)C[C@H]1CSC2: 3.4
- CC(=O)[C@@]12CC[C@@H](/N=C/c3nccnc3Br)C[C@@H]1CSC2: 0.0
- CC(=O)[C@@]12CC[C@@H](/N=C/c3nccnc3Br)C[C@H]1CSC2: 1.2